Reaction enthalpies from bond strengths (computed, gas phase, 298.15 K, bond dissociation enthalpies in kJ/mol, machine-learned potential, ±2 kJ/mol)

CC(=O)Oc1cc2cccc(C(C)C)c2[nH]1 + ammonia, N → acetamide, CC(N)=O + CC(C)c1cccc2cc(O)[nH]c12; broken C-O in CC(=O)Oc1cc2cccc(C(C)C)c2[nH]1 243.5, N-H in ammonia, N 448.6; formed C-N in acetamide, CC(N)=O 410.2, O-H in CC(C)c1cccc2cc(O)[nH]c12 286.9; ΔH 692.1 - 697.1 = -5.0 kJ/mol

C=CC1CCC(C#N)C1 + hydrogen chloride, Cl → vinyl chloride, C=CCl + cyanocyclopentane, N#CC1CCCC1; broken C-C in C=CC1CCC(C#N)C1 407.0, Cl-H in hydrogen chloride, Cl 431.1; formed C-Cl in vinyl chloride, C=CCl 396.0, C-H in cyanocyclopentane, N#CC1CCCC1 403.9; ΔH 838.1 - 799.9 = 38.2 kJ/mol